Bond dissociation enthalpy by substituent (calculated, isolated molecules, 298.15 K, ±2 kJ/mol):

| substituent | molecule | product | bond dissociation enthalpy (kJ/mol) |
| --- | --- | --- | --- |
| acetamido | CC(=O)NN1CCN(C(N)=O)CC1 | CC(=O)NN1[CH]CN(C(N)=O)CC1 + [H] | 400 |
| dimethylamino | CN(C)N1CCN(C(N)=O)CC1 | CN(C)N1[CH]CN(C(N)=O)CC1 + [H] | 388 |
| aminomethyl | NCN1CCN(C(N)=O)CC1 | NCN1[CH]CN(C(N)=O)CC1 + [H] | 388 |
| methoxy | CON1CCN(C(N)=O)CC1 | CON1[CH]CN(C(N)=O)CC1 + [H] | 401 |
| acetyl | CC(=O)N1CCN(C(N)=O)CC1 | CC(=O)N1[CH]CN(C(N)=O)CC1 + [H] | 392 |
| phenyl | NC(=O)N1CCN(c2ccccc2)CC1 | NC(=O)N1C[CH]N(c2ccccc2)CC1 + [H] | 382 |
| methoxycarbonyl | COC(=O)N1CCN(C(N)=O)CC1 | COC(=O)N1[CH]CN(C(N)=O)CC1 + [H] | 395 |
| ethyl | CCN1CCN(C(N)=O)CC1 | CCN1[CH]CN(C(N)=O)CC1 + [H] | 387 |
| fluoro | NC(=O)N1CCN(F)CC1 | NC(=O)N1C[CH]N(F)CC1 + [H] | 408 |
| vinyl | C=CN1CCN(C(N)=O)CC1 | C=CN1[CH]CN(C(N)=O)CC1 + [H] | 386 |
| cyano | N#CN1CCN(C(N)=O)CC1 | N#CN1[CH]CN(C(N)=O)CC1 + [H] | 400 |
| cyclopropyl | NC(=O)N1CCN(C2CC2)CC1 | NC(=O)N1C[CH]N(C2CC2)CC1 + [H] | 395 |
| tert-butyl | CC(C)(C)N1CCN(C(N)=O)CC1 | CC(C)(C)N1[CH]CN(C(N)=O)CC1 + [H] | 388 |
| benzyl | NC(=O)N1CCN(Cc2ccccc2)CC1 | NC(=O)N1C[CH]N(Cc2ccccc2)CC1 + [H] | 391 |
| methylthio | CSN1CCN(C(N)=O)CC1 | CSN1[CH]CN(C(N)=O)CC1 + [H] | 395 |
| mercapto | NC(=O)N1CCN(S)CC1 | NC(=O)N1C[CH]N(S)CC1 + [H] | 405 |
| ethynyl | C#CN1CCN(C(N)=O)CC1 | C#CN1[CH]CN(C(N)=O)CC1 + [H] | 397 |
| acetoxy | CC(=O)ON1CCN(C(N)=O)CC1 | CC(=O)ON1[CH]CN(C(N)=O)CC1 + [H] | 406 |
| amino | NC(=O)N1CCN(N)CC1 | NC(=O)N1C[CH]N(N)CC1 + [H] | 393 |
| carbamoyl | NC(=O)N1CCN(C(N)=O)CC1 | NC(=O)N1[CH]CN(C(N)=O)CC1 + [H] | 390 |
| carboxy | NC(=O)N1CCN(C(=O)O)CC1 | NC(=O)N1C[CH]N(C(=O)O)CC1 + [H] | 397 |
| formyl | NC(=O)N1CCN(C=O)CC1 | NC(=O)N1C[CH]N(C=O)CC1 + [H] | 395 |
| nitro | NC(=O)N1CCN([N+](=O)[O-])CC1 | NC(=O)N1C[CH]N([N+](=O)[O-])CC1 + [H] | 394 |
| isopropyl | CC(C)N1CCN(C(N)=O)CC1 | CC(C)N1[CH]CN(C(N)=O)CC1 + [H] | 383 |
| methyl | CN1CCN(C(N)=O)CC1 | CN1[CH]CN(C(N)=O)CC1 + [H] | 388 |
| hydroxy | NC(=O)N1CCN(O)CC1 | NC(=O)N1C[CH]N(O)CC1 + [H] | 402 |
| H | NC(=O)N1CCNCC1 | NC(=O)N1C[CH]NCC1 + [H] | 388 |
| hydroxymethyl | NC(=O)N1CCN(CO)CC1 | NC(=O)N1C[CH]N(CO)CC1 + [H] | 398 |
| trifluoromethyl | NC(=O)N1CCN(C(F)(F)F)CC1 | NC(=O)N1C[CH]N(C(F)(F)F)CC1 + [H] | 402 |
| methylsulfonyl | CS(=O)(=O)N1CCN(C(N)=O)CC1 | CS(=O)(=O)N1[CH]CN(C(N)=O)CC1 + [H] | 403 |

| substituent | molecule | product | bond dissociation enthalpy (kJ/mol) |
| --- | --- | --- | --- |
| H | O=C(O)CNCl | O=C(O)C[N]Cl + [H] | 381 |
| 4-fluorophenyl | O=C(O)C(NCl)c1ccc(F)cc1 | O=C(O)C([N]Cl)c1ccc(F)cc1 + [H] | 381 |
| 4-aminophenyl | Nc1ccc(C(NCl)C(=O)O)cc1 | Nc1ccc(C([N]Cl)C(=O)O)cc1 + [H] | 382 |
| cyanomethyl | N#CCC(NCl)C(=O)O | N#CCC([N]Cl)C(=O)O + [H] | 381 |
| benzyl | O=C(O)C(Cc1ccccc1)NCl | O=C(O)C(Cc1ccccc1)[N]Cl + [H] | 377 |
| carboxy | O=C(O)C(NCl)C(=O)O | O=C(O)C([N]Cl)C(=O)O + [H] | 397 |
| acetoxy | CC(=O)OC(NCl)C(=O)O | CC(=O)OC([N]Cl)C(=O)O + [H] | 387 |